**Computed dissociation curves (gas phase, molecules kept rigid in the shapes that they have in contact, zero with the same shapes far apart, from a machine-learned potential, ±0.1 kcal/mol)**

ClCN1CC1 and chloroform, ClC(Cl)Cl, N···H

{"distance_angstrom": 1.79, "energy_kcal_per_mol": -2.1}
{"distance_angstrom": 1.99, "energy_kcal_per_mol": -4.9}
{"distance_angstrom": 2.19, "energy_kcal_per_mol": -5.6}
{"distance_angstrom": 2.39, "energy_kcal_per_mol": -5.2}
{"distance_angstrom": 2.59, "energy_kcal_per_mol": -4.5}
{"distance_angstrom": 2.89, "energy_kcal_per_mol": -3.4}
{"distance_angstrom": 3.19, "energy_kcal_per_mol": -2.5}
{"distance_angstrom": 3.69, "energy_kcal_per_mol": -1.4}
{"distance_angstrom": 4.19, "energy_kcal_per_mol": -0.8}
{"distance_angstrom": 5.19, "energy_kcal_per_mol": -0.3}
{"distance_angstrom": 6.19, "energy_kcal_per_mol": -0.1}
{"distance_angstrom": 8.19, "energy_kcal_per_mol": 0.0}

ammonia, N and acrolein, C=CC=O, N···C

{"distance_angstrom": 3.00, "energy_kcal_per_mol": -2.3}
{"distance_angstrom": 3.20, "energy_kcal_per_mol": -4.1}
{"distance_angstrom": 3.40, "energy_kcal_per_mol": -4.5}
{"distance_angstrom": 3.60, "energy_kcal_per_mol": -4.3}
{"distance_angstrom": 3.80, "energy_kcal_per_mol": -3.8}
{"distance_angstrom": 4.10, "energy_kcal_per_mol": -2.9}
{"distance_angstrom": 4.40, "energy_kcal_per_mol": -2.2}
{"distance_angstrom": 4.90, "energy_kcal_per_mol": -1.3}
{"distance_angstrom": 5.40, "energy_kcal_per_mol": -0.8}
{"distance_angstrom": 6.40, "energy_kcal_per_mol": -0.3}
{"distance_angstrom": 7.40, "energy_kcal_per_mol": -0.2}
{"distance_angstrom": 9.40, "energy_kcal_per_mol": -0.1}

N#C/C=C/F and acetone, CC(C)=O, N···C

{"distance_angstrom": 2.79, "energy_kcal_per_mol": -5.3}
{"distance_angstrom": 2.99, "energy_kcal_per_mol": -7.3}
{"distance_angstrom": 3.19, "energy_kcal_per_mol": -7.8}
{"distance_angstrom": 3.39, "energy_kcal_per_mol": -7.5}
{"distance_angstrom": 3.59, "energy_kcal_per_mol": -6.8}
{"distance_angstrom": 3.89, "energy_kcal_per_mol": -5.6}
{"distance_angstrom": 4.19, "energy_kcal_per_mol": -4.4}
{"distance_angstrom": 4.69, "energy_kcal_per_mol": -3.0}
{"distance_angstrom": 5.19, "energy_kcal_per_mol": -2.0}
{"distance_angstrom": 6.19, "energy_kcal_per_mol": -1.0}
{"distance_angstrom": 7.19, "energy_kcal_per_mol": -0.5}
{"distance_angstrom": 9.19, "energy_kcal_per_mol": -0.2}

O=C=CCS and N-methylacetamide, CNC(C)=O, S···O

{"distance_angstrom": 3.00, "energy_kcal_per_mol": -4.4}
{"distance_angstrom": 3.20, "energy_kcal_per_mol": -6.4}
{"distance_angstrom": 3.40, "energy_kcal_per_mol": -6.9}
{"distance_angstrom": 3.60, "energy_kcal_per_mol": -6.6}
{"distance_angstrom": 3.80, "energy_kcal_per_mol": -6.0}
{"distance_angstrom": 4.10, "energy_kcal_per_mol": -4.8}
{"distance_angstrom": 4.40, "energy_kcal_per_mol": -3.7}
{"distance_angstrom": 4.90, "energy_kcal_per_mol": -2.4}
{"distance_angstrom": 5.40, "energy_kcal_per_mol": -1.4}
{"distance_angstrom": 6.40, "energy_kcal_per_mol": -0.4}
{"distance_angstrom": 7.40, "energy_kcal_per_mol": -0.1}
{"distance_angstrom": 9.40, "energy_kcal_per_mol": 0.0}

Cc1cnco1 and fluoroform, FC(F)F, N···C

{"distance_angstrom": 2.83, "energy_kcal_per_mol": -2.1}
{"distance_angstrom": 3.03, "energy_kcal_per_mol": -4.5}
{"distance_angstrom": 3.23, "energy_kcal_per_mol": -5.0}
{"distance_angstrom": 3.43, "energy_kcal_per_mol": -4.7}
{"distance_angstrom": 3.63, "energy_kcal_per_mol": -4.1}
{"distance_angstrom": 3.93, "energy_kcal_per_mol": -3.2}
{"distance_angstrom": 4.23, "energy_kcal_per_mol": -2.5}
{"distance_angstrom": 4.73, "energy_kcal_per_mol": -1.6}
{"distance_angstrom": 5.23, "energy_kcal_per_mol": -1.1}
{"distance_angstrom": 6.23, "energy_kcal_per_mol": -0.5}
{"distance_angstrom": 7.23, "energy_kcal_per_mol": -0.3}
{"distance_angstrom": 9.23, "energy_kcal_per_mol": -0.1}

N[C@@H]1CNC1=O and bromomethane, CBr, N···Br

{"distance_angstrom": 3.11, "energy_kcal_per_mol": -2.8}
{"distance_angstrom": 3.31, "energy_kcal_per_mol": -5.2}
{"distance_angstrom": 3.51, "energy_kcal_per_mol": -5.7}
{"distance_angstrom": 3.71, "energy_kcal_per_mol": -5.4}
{"distance_angstrom": 3.91, "energy_kcal_per_mol": -4.8}
{"distance_angstrom": 4.21, "energy_kcal_per_mol": -3.8}
{"distance_angstrom": 4.51, "energy_kcal_per_mol": -2.9}
{"distance_angstrom": 5.01, "energy_kcal_per_mol": -1.9}
{"distance_angstrom": 5.51, "energy_kcal_per_mol": -1.2}
{"distance_angstrom": 6.51, "energy_kcal_per_mol": -0.6}
{"distance_angstrom": 7.51, "energy_kcal_per_mol": -0.3}
{"distance_angstrom": 9.51, "energy_kcal_per_mol": -0.1}